# Computed conformers (isolated molecules, atoms numbered as in the SMILES, hydrogens last, ±0.4 kJ/mol)

## CP(C)C(C)(O)O

{"conformer": "1", "shape": "C1-P2-C4-C5 -43°; P2-C4-O6-H17 -177°; P2-C4-O7-H18 52°", "energy_above_the_lowest_kj_per_mol": 0.00}
{"conformer": "2", "shape": "C1-P2-C4-C5 -70°; P2-C4-O6-H17 174°; P2-C4-O7-H18 62°", "energy_above_the_lowest_kj_per_mol": 1.56}
{"conformer": "3", "shape": "C1-P2-C4-C5 178°; P2-C4-O6-H17 179°; P2-C4-O7-H18 64°", "energy_above_the_lowest_kj_per_mol": 2.85}
{"conformer": "4", "shape": "C1-P2-C4-C5 -51°; P2-C4-O6-H17 -46°; P2-C4-O7-H18 46°", "energy_above_the_lowest_kj_per_mol": 3.08}
{"conformer": "5", "shape": "C1-P2-C4-C5 -164°; P2-C4-O6-H17 44°; P2-C4-O7-H18 74°", "energy_above_the_lowest_kj_per_mol": 6.78}

## CP(C)C(O)(O)CO

{"conformer": "1", "shape": "C1-P2-C4-O5 -168°; P2-C4-O5-H15 165°; P2-C4-O6-H16 62°; P2-C4-C7-O8 -173°; C4-C7-O8-H19 -63°; hydrogen bond O5-H···O8 2.17 Å", "energy_above_the_lowest_kj_per_mol": 0.00}
{"conformer": "2", "shape": "C1-P2-C4-O5 -65°; P2-C4-O5-H15 -157°; P2-C4-O6-H16 -77°; P2-C4-C7-O8 170°; C4-C7-O8-H19 63°; hydrogen bond O5-H···O8 2.19 Å", "energy_above_the_lowest_kj_per_mol": 1.23}
{"conformer": "3", "shape": "C1-P2-C4-O5 57°; P2-C4-O5-H15 161°; P2-C4-O6-H16 77°; P2-C4-C7-O8 -175°; C4-C7-O8-H19 -65°; hydrogen bond O5-H···O8 2.17 Å", "energy_above_the_lowest_kj_per_mol": 1.36}
{"conformer": "4", "shape": "C1-P2-C4-O5 -175°; P2-C4-O5-H15 43°; P2-C4-O6-H16 -172°; P2-C4-C7-O8 73°; C4-C7-O8-H19 48°", "energy_above_the_lowest_kj_per_mol": 10.66}
{"conformer": "5", "shape": "C1-P2-C4-O5 60°; P2-C4-O5-H15 91°; P2-C4-O6-H16 78°; P2-C4-C7-O8 -68°; C4-C7-O8-H19 64°; hydrogen bond O5-H···O8 2.14 Å", "energy_above_the_lowest_kj_per_mol": 11.04}